Calculated tautomers (gas phase, 298.15 K, ±2 kJ/mol)

tautomer A: tautomer B; ΔH (A to B) (kJ/mol); ΔG (A to B) (kJ/mol); B at equilibrium (%)
O=C(NC1Cc2cnncc2C1)c1cnnnc1: OC(=NC1Cc2cnncc2C1)c1cnnnc1; 53; 53; <1
O=C(NC(C1CC1)C(F)(F)F)c1ccccc1: OC(=NC(C1CC1)C(F)(F)F)c1ccccc1; 57; 58; <1
C#Cc1c[nH]c2cc(S)ccc12: C#CC1=CN=C2C=C(S)C=CC12; 157; 159; <1
C#Cc1c[nH]c2cc(S)ccc12: C#Cc1c[nH]c2c1C=CC(=S)C2; 80; 82; <1
C#Cc1c[nH]c2cc(S)ccc12: C#CC1=CN=C2CC(S)=CC=C12; 132; 129; <1
C#Cc1c[nH]c2cc(S)ccc12: C#CC1=CN=C2CC(=S)CC=C12; 158; 159; <1
CC(=O)CC(=O)N(C)Cc1ccccc1: CC(=O)C=C(O)N(C)Cc1ccccc1; 8; 11; 1
CC(=O)CC(=O)N(C)Cc1ccccc1: C=C(O)C=C(O)N(C)Cc1ccccc1; 116; 120; <1
CC(=O)CC(=O)N(C)Cc1ccccc1: C=C(O)CC(=O)N(C)Cc1ccccc1; 43; 46; <1
CC(=O)CC(=O)N(C)Cc1ccccc1: CC(O)=CC(=O)N(C)Cc1ccccc1; -8; -5; 90
NC(=O)CCCCc1ccccc1: N=C(O)CCCCc1ccccc1; 49; 54; <1
NC(=O)CCCCc1ccccc1: NC(O)=CCCCc1ccccc1; 93; 99; <1
CC(=O)N[SiH2]OCC=O: C=C(O)N[SiH2]OC=CO; 127; 126; <1
CC(=O)N[SiH2]OCC=O: C=C(O)N[SiH2]OCC=O; 107; 107; <1
CC(=O)N[SiH2]OCC=O: CC(O)=N[SiH2]OCC=O; 63; 58; <1
CC(=O)N[SiH2]OCC=O: CC(O)=N[SiH2]OC=CO; 81; 80; <1